**Reaction thermochemistry, computed (isolated molecules, 298.15 K, ±3 kJ/mol)**

{"reaction": "N#CC(N)C(=O)O + OCC(F)(F)F → N#CC(N)C(=O)OCC(F)(F)F + water, O", "delta_h_kj_per_mol": -5, "gibbs_energy_of_reaction_kj_per_mol": 2}
{"reaction": "CC1(O)CC=CCC1CF → CC(O)=CCF + 1,3-butadiene, C=CC=C", "delta_h_kj_per_mol": 152, "gibbs_energy_of_reaction_kj_per_mol": 87}